## Calculated conformers of FC(F)(F)OC[P@@H]Cl (isolated molecules, atoms numbered as in the SMILES, hydrogens last, ±0.4 kJ/mol)

{"conformer": "1", "shape": "F1-C2-O5-C6 -62°; C2-O5-C6-P7 174°; O5-C6-P7-Cl8 -58°", "energy_above_the_lowest_kj_per_mol": 0.0}
{"conformer": "2", "shape": "F1-C2-O5-C6 -180°; C2-O5-C6-P7 -179°; O5-C6-P7-Cl8 83°", "energy_above_the_lowest_kj_per_mol": 1.8}
{"conformer": "3", "shape": "F1-C2-O5-C6 -64°; C2-O5-C6-P7 -106°; O5-C6-P7-Cl8 -53°", "energy_above_the_lowest_kj_per_mol": 3.9}
{"conformer": "4", "shape": "F1-C2-O5-C6 176°; C2-O5-C6-P7 -103°; O5-C6-P7-Cl8 -166°", "energy_above_the_lowest_kj_per_mol": 5.0}
{"conformer": "5", "shape": "F1-C2-O5-C6 -59°; C2-O5-C6-P7 105°; O5-C6-P7-Cl8 180°", "energy_above_the_lowest_kj_per_mol": 5.3}